**Calculated vibrations (gas phase, harmonic)**

C=CC[C@H]1CC[C@@H](S)CC1, C9H16S:

Frequencies (harmonic, cm-1): 52, 74, 97, 164, 167, 196, 232, 327, 335, 343, 399, 436, 460, 479, 584, 652, 719, 793, 812, 850, 905, 910, 927, 934, 950, 964, 993, 1020, 1055, 1059, 1097, 1103, 1115, 1150, 1181, 1205, 1228, 1260, 1287, 1306, 1311, 1325, 1340, 1352, 1363, 1381, 1392, 1396, 1409, 1458, 1480, 1485, 1490, 1493, 1503, 1694, 2705, 2981, 3011, 3013, 3023, 3025, 3032, 3061, 3071, 3072, 3076, 3082, 3087, 3134, 3143, 3232
Zero-point energy: 607 kJ/mol
Entropy at 298.15 K (vibrations below 60 cm^-1 counted as 60): 431.3 J/(mol K)
Rotational constants (GHz): 2.233, 0.579, 0.547

C=CC[C@H]1CC[C@H](c2ccco2)CC1, C13H18O:

Frequencies (harmonic, cm-1): 40, 50, 63, 84, 96, 157, 198, 227, 254, 301, 342, 374, 410, 437, 467, 480, 523, 611, 655, 702, 744, 767, 799, 812, 817, 870, 874, 899, 910, 922, 933, 938, 948, 990, 998, 1021, 1028, 1048, 1065, 1075, 1093, 1107, 1123, 1167, 1173, 1183, 1224, 1238, 1248, 1261, 1286, 1288, 1304, 1322, 1330, 1333, 1344, 1361, 1372, 1392, 1400, 1407, 1423, 1458, 1483, 1489, 1492, 1497, 1506, 1554, 1642, 1693, 2989, 3003, 3008, 3013, 3023, 3031, 3036, 3058, 3065, 3079, 3081, 3085, 3134, 3144, 3233, 3256, 3267, 3291
Zero-point energy: 741 kJ/mol
Entropy at 298.15 K (vibrations below 60 cm^-1 counted as 60): 480.0 J/(mol K)
Rotational constants (GHz): 2.253, 0.278, 0.269

CC#C[C@H]1CC[C@@H](C(C)(C)C)CC1, C13H22:

Frequencies (harmonic, cm-1): 22, 39, 42, 90, 120, 190, 213, 214, 255, 261, 273, 284, 302, 335, 338, 353, 389, 415, 435, 444, 477, 526, 553, 607, 740, 793, 799, 836, 884, 925, 943, 948, 952, 954, 958, 1020, 1036, 1051, 1058, 1058, 1065, 1098, 1099, 1109, 1161, 1177, 1196, 1214, 1263, 1264, 1281, 1312, 1328, 1334, 1341, 1372, 1373, 1385, 1393, 1400, 1404, 1409, 1420, 1429, 1482, 1486, 1490, 1492, 1494, 1494, 1495, 1498, 1503, 1513, 1517, 1528, 2309, 2966, 3023, 3024, 3024, 3026, 3031, 3037, 3041, 3043, 3044, 3082, 3084, 3092, 3093, 3093, 3098, 3102, 3114, 3116, 3116, 3117, 3118
Zero-point energy: 842 kJ/mol
Entropy at 298.15 K (vibrations below 60 cm^-1 counted as 60): 501.3 J/(mol K)
Rotational constants (GHz): 1.232, 0.453, 0.416